## Calculated enthalpies of homolysis of COC(=O)C=CCC=O (isolated molecules, 298.15 K, machine-learned potential, ±0.5 kcal/mol)

{"bond": "C-H", "radicals_formed": "COC(=O)[C]=CCC=O + hydrogen atom ([H])", "enthalpy_of_homolysis_kcal_per_mol": 112.4}
{"bond": "C-H", "radicals_formed": "COC(=O)C=[C]CC=O + hydrogen atom ([H])", "enthalpy_of_homolysis_kcal_per_mol": 108.9}
{"bond": "C-C", "radicals_formed": "CO[C]=O + [CH]=CCC=O", "enthalpy_of_homolysis_kcal_per_mol": 106.1}
{"bond": "C-O", "radicals_formed": "methoxy radical (C[O]) + O=[C]C=CCC=O", "enthalpy_of_homolysis_kcal_per_mol": 100.2}
{"bond": "C-H", "radicals_formed": "[CH2]OC(=O)C=CCC=O + hydrogen atom ([H])", "enthalpy_of_homolysis_kcal_per_mol": 99.0}
{"bond": "C-C", "radicals_formed": "[CH]=CC(=O)OC + [CH2]C=O", "enthalpy_of_homolysis_kcal_per_mol": 95.3}
{"bond": "C-H", "radicals_formed": "COC(=O)C=CC[C]=O + hydrogen atom ([H])", "enthalpy_of_homolysis_kcal_per_mol": 89.6}
{"bond": "C-O", "radicals_formed": "methyl radical ([CH3]) + [O]C(=O)C=CCC=O", "enthalpy_of_homolysis_kcal_per_mol": 88.3}
{"bond": "C-H", "radicals_formed": "COC(=O)C=C[CH]C=O + hydrogen atom ([H])", "enthalpy_of_homolysis_kcal_per_mol": 80.1}
{"bond": "C-C", "radicals_formed": "[CH2]C=CC(=O)OC + formyl radical ([CH]=O)", "enthalpy_of_homolysis_kcal_per_mol": 66.2}